Computed reaction energies (isolated molecules, 298.15 K, from a machine-learned potential, ±4 kJ/mol):

{"reaction": "CC(=O)CC(O)c1ccc(N)cc1 + hydroxylamine, NO = CC(CC(O)c1ccc(N)cc1)=NO + water, O", "heat_of_reaction_kj_per_mol": -43, "gibbs_energy_of_reaction_kj_per_mol": -36, "log10_k": 6.3}
{"reaction": "CC(=O)CC(O)c1ccc(N)cc1 + nitric acid, O[N+](=O)[O-] = CC(=O)CC(O)c1ccc(N)cc1[N+](=O)[O-] + water, O", "heat_of_reaction_kj_per_mol": -124, "gibbs_energy_of_reaction_kj_per_mol": -115, "log10_k": 20.1}
{"reaction": "O=[N+]([O-])c1ccc(Cc2ccccc2)cn1 + chlorine, ClCl = O=[N+]([O-])c1ncc(Cc2ccccc2)cc1Cl + hydrogen chloride, Cl", "heat_of_reaction_kj_per_mol": -98, "gibbs_energy_of_reaction_kj_per_mol": -95, "log10_k": 16.7}
{"reaction": "O=[N+]([O-])c1ccc(Cc2ccccc2)cn1 + chlorine, ClCl = O=[N+]([O-])c1ccc(C(Cl)c2ccccc2)cn1 + hydrogen chloride, Cl", "heat_of_reaction_kj_per_mol": -112, "gibbs_energy_of_reaction_kj_per_mol": -109, "log10_k": 19.1}